Calculated reaction enthalpies from bond strengths (isolated molecules, 298.15 K, bond dissociation enthalpies in kJ/mol, ±2 kJ/mol)

COC(=O)c1scnc1OC + F -> COc1ncsc1F + COC=O; broken C-C in COC(=O)c1scnc1OC 475.1, F-H in F 570.3; formed C-F in COc1ncsc1F 508.8, C-H in COC=O 415.9; ΔH 1045.4 - 924.7 = 120.7 kJ/mol

CC(=O)c1cc(=O)c2ccccc2o1 + S -> CS + O=Cc1cc(=O)c2ccccc2o1; broken C-C in CC(=O)c1cc(=O)c2ccccc2o1 368.3, S-H in S 380.5; formed C-S in CS 311.1, C-H in O=Cc1cc(=O)c2ccccc2o1 386.0; ΔH 748.8 - 697.1 = 51.7 kJ/mol